**Calculated reaction enthalpies from bond strengths (isolated molecules, 298.15 K, bond dissociation enthalpies in kcal/mol, ±0.6 kcal/mol)**

CC(C)c1cc2ccc(Br)cc2o1 + C -> Cc1cc2ccc(Br)cc2o1 + CCC: ΔH 3.8 kcal/mol
  broken: C-C in CC(C)c1cc2ccc(Br)cc2o1 111.4, C-H in C 104.7
  formed: C-C in Cc1cc2ccc(Br)cc2o1 113.9, C-H in CCC 98.4